# Reaction enthalpies from bond strengths (calculated, gas phase, 298.15 K, bond dissociation enthalpies in kcal/mol, machine-learned potential, ±0.5 kcal/mol)

Cc1ccc(C2OC2c2ccc(Cl)cc2)cc1 + OO → OC1OC1c1ccc(Cl)cc1 + Cc1ccc(O)cc1
Broken: C-C in Cc1ccc(C2OC2c2ccc(Cl)cc2)cc1 110.6, O-O in OO 50.1
Formed: C-O in OC1OC1c1ccc(Cl)cc1 106.0, C-O in Cc1ccc(O)cc1 111.2
ΔH = 160.7 - 217.2 = -56.5 kcal/mol

CN(C)C(=O)CCN + CCl → CCC(=O)N(C)C + NCCl
Broken: C-C in CN(C)C(=O)CCN 81.3, C-Cl in CCl 83.6
Formed: C-C in CCC(=O)N(C)C 86.9, C-Cl in NCCl 81.9
ΔH = 164.9 - 168.8 = -3.9 kcal/mol

COC(=C=O)CC1CCC1 + Cl → COC(=C=O)CC1CC(Cl)C1 + [H][H]
Broken: C-H in COC(=C=O)CC1CCC1 100.0, Cl-H in Cl 103.0
Formed: C-Cl in COC(=C=O)CC1CC(Cl)C1 86.9, H-H in [H][H] 104.1
ΔH = 203.0 - 191.0 = 12.0 kcal/mol

CN(C)C(N)C(=O)NCCN + Br → NCCBr + CN(C)C(N)C(N)=O
Broken: C-N in CN(C)C(N)C(=O)NCCN 99.5, Br-H in Br 87.2
Formed: C-Br in NCCBr 72.3, N-H in CN(C)C(N)C(N)=O 114.8
ΔH = 186.7 - 187.1 = -0.4 kcal/mol

O=CC1CN(Cl)CCO1 + C → CCl + O=CC1CNCCO1
Broken: Cl-N in O=CC1CN(Cl)CCO1 58.3, C-H in C 104.7
Formed: Cl-C in CCl 83.6, N-H in O=CC1CNCCO1 95.4
ΔH = 163.0 - 179.0 = -16.0 kcal/mol

CON1CC(C=O)CC1=O + C → CON1CC(C(C)=O)CC1=O + [H][H]
Broken: C-H in CON1CC(C=O)CC1=O 90.0, C-H in C 104.7
Formed: C-C in CON1CC(C(C)=O)CC1=O 85.2, H-H in [H][H] 104.1
ΔH = 194.7 - 189.3 = 5.4 kcal/mol